Molecules relaxed and distorted, calculated positions (Å). Atoms in the order of the SMILES, hydrogens last

**CC(=O)CN(C)/C=C\C(F)F**

5.511 eV higher:
atom,x (Å),y (Å),z (Å)
C1,-1.132,-0.184,-2.543
C2,-0.069,-0.015,-1.489
O3,0.991,0.505,-1.873
C4,-0.280,-1.039,-0.370
N5,0.782,-0.765,0.736
C6,2.077,-1.636,0.489
C7,0.625,0.040,1.624
C8,-0.005,1.232,1.954
C9,-1.149,1.772,1.142
F10,-1.420,3.024,1.367
F11,-2.353,1.066,1.342
H12,-0.809,0.380,-3.462
H13,-1.352,-1.227,-2.803
H14,-2.028,0.145,-2.101
H15,-1.349,-0.649,0.239
H16,-0.423,-1.996,-0.594
H17,2.576,-0.924,-0.292
H18,2.621,-1.566,1.255
H19,1.843,-2.392,0.147
H20,1.528,-0.005,2.472
H21,0.180,1.806,2.807
H22,-1.095,1.871,-0.011

Relaxed:
atom,x (Å),y (Å),z (Å)
C1,-1.134,-0.154,-2.549
C2,-0.035,-0.076,-1.524
O3,0.958,0.597,-1.672
C4,-0.257,-0.897,-0.260
N5,0.767,-0.781,0.734
C6,2.004,-1.486,0.463
C7,0.774,0.209,1.677
C8,-0.058,1.247,1.896
C9,-1.154,1.749,1.040
F10,-1.401,3.051,1.346
F11,-2.345,1.085,1.253
H12,-0.860,0.417,-3.430
H13,-1.329,-1.192,-2.820
H14,-2.056,0.245,-2.122
H15,-1.226,-0.634,0.168
H16,-0.334,-1.947,-0.565
H17,2.585,-1.006,-0.327
H18,2.605,-1.519,1.370
H19,1.777,-2.509,0.164
H20,1.576,0.078,2.394
H21,0.106,1.821,2.796
H22,-0.959,1.703,-0.029

**CC(=O)O[C@H](C=O)Cc1ccc(C)cc1**

Relaxed:
atom,x (Å),y (Å),z (Å)
C1,-1.848,-3.590,0.284
C2,-2.291,-2.271,0.836
O3,-3.428,-1.942,1.058
O4,-1.238,-1.458,1.062
C5,-1.578,-0.182,1.618
C6,-2.398,0.628,0.629
O7,-2.895,1.682,0.932
C8,-0.274,0.532,1.958
C9,0.585,0.809,0.752
C10,1.489,-0.143,0.280
C11,2.256,0.106,-0.851
C12,2.142,1.307,-1.548
C13,2.950,1.561,-2.790
C14,1.243,2.260,-1.071
C15,0.475,2.015,0.062
H16,-2.711,-4.224,0.126
H17,-1.154,-4.062,0.975
H18,-1.321,-3.430,-0.655
H19,-2.182,-0.325,2.514
H20,-2.481,0.213,-0.390
H21,-0.548,1.467,2.446
H22,0.266,-0.079,2.681
H23,1.592,-1.083,0.804
H24,2.958,-0.644,-1.196
H25,2.415,1.216,-3.675
H26,3.148,2.624,-2.918
H27,3.902,1.037,-2.753
H28,1.145,3.206,-1.587
H29,-0.216,2.770,0.414

1.617 eV higher:
atom,x (Å),y (Å),z (Å)
C1,-1.824,-3.594,0.309
C2,-2.242,-2.260,0.821
O3,-3.466,-1.887,1.138
O4,-1.255,-1.453,1.069
C5,-1.548,-0.213,1.624
C6,-2.393,0.610,0.576
O7,-2.885,1.680,0.930
C8,-0.299,0.533,1.965
C9,0.577,0.853,0.784
C10,1.487,-0.173,0.271
C11,2.253,0.109,-0.862
C12,2.139,1.275,-1.520
C13,2.937,1.564,-2.783
C14,1.212,2.315,-1.073
C15,0.488,2.022,0.071
H16,-2.745,-4.253,0.099
H17,-1.232,-3.996,0.980
H18,-1.226,-3.402,-0.693
H19,-2.133,-0.280,2.555
H20,-2.494,0.239,-0.409
H21,-0.548,1.486,2.460
H22,0.274,-0.012,2.666
H23,1.587,-1.078,0.738
H24,2.939,-0.592,-1.249
H25,2.469,1.171,-3.653
H26,3.153,2.637,-2.915
H27,3.903,1.062,-2.782
H28,1.179,3.212,-1.610
H29,-0.282,2.755,0.360

**CC#CC#CCOC(F)(F)F**

3.932 eV higher:
atom,x (Å),y (Å),z (Å)
C1,2.034,-3.752,-2.307
C2,1.239,-2.579,-1.618
C3,0.571,-1.728,-1.036
C4,0.148,-0.598,-0.449
C5,-0.574,0.330,0.032
C6,-1.251,1.411,0.864
O7,-0.325,2.178,1.334
C8,-0.857,3.199,2.006
F9,-1.730,2.852,3.108
F10,-1.479,3.992,1.229
F11,0.182,3.956,2.499
H12,2.958,-3.644,-2.138
H13,1.738,-4.653,-1.821
H14,1.762,-3.752,-3.106
H15,-1.938,1.026,1.484
H16,-1.702,1.955,0.004

Relaxed:
atom,x (Å),y (Å),z (Å)
C1,1.965,-3.686,-2.261
C2,1.258,-2.596,-1.607
C3,0.672,-1.687,-1.062
C4,0.008,-0.660,-0.445
C5,-0.572,0.250,0.103
C6,-1.308,1.327,0.740
O7,-0.364,2.165,1.432
C8,-0.918,3.208,2.066
F9,-1.802,2.829,2.997
F10,-1.573,4.025,1.232
F11,0.041,3.893,2.654
H12,3.038,-3.583,-2.119
H13,1.654,-4.645,-1.850
H14,1.760,-3.688,-3.330
H15,-2.026,0.928,1.455
H16,-1.836,1.920,-0.005